## Conformers of C1CCC[C@H]2[C@H](CC1)CCCC[C@H]1CNCN[C@H]12 (calculated, gas phase, atoms numbered as in the SMILES, hydrogens last, ±0.1 kcal/mol)

conformer	shape	energy above the lowest (kcal/mol)
1	C12 on C13 equatorial; C5 on C18 axial	0.00
2	differs in other angles	0.79
3	C12 on C13 equatorial; C5 on C18 axial	2.95
4	differs in other angles	5.97